## Calculated acidities (isolated molecules, 298.15 K, ±2 kJ/mol)

### O=C(O)c1coc([N+](=O)[O-])n1

| ion formed | atom | deprotonation enthalpy (kJ/mol) |
| --- | --- | --- |
| O=C([O-])c1coc([N+](=O)[O-])n1 | O | 1369 |

### OCCNc1cccc(C(F)(F)F)c1

| ion formed | atom | deprotonation enthalpy (kJ/mol) |
| --- | --- | --- |
| OCC[N-]c1cccc(C(F)(F)F)c1 | N | 1452 |
| [O-]CCNc1cccc(C(F)(F)F)c1 | O | 1495 |